**Bond strengths, calculated (isolated molecules, 298.15 K, some bonds left out, machine-learned potential, ±0.5 kcal/mol)**

C=CN1CCN(CN)CC1:

bond	radicals formed	bond dissociation enthalpy (kcal/mol)
C-H	[CH]=CN1CCN(CN)CC1 + [H]	112.4
C-H	C=[C]N1CCN(CN)CC1 + [H]	107.3
N-H	C=CN1CCN(C[NH])CC1 + [H]	101.0
C-N	[CH]=C + NCN1CC[N]CC1	97.3
C-H	C=CN1C[CH]N(CN)CC1 + [H]	92.9
C-H	C=CN1[CH]CN(CN)CC1 + [H]	92.8
C-H	C=CN1CCN([CH]N)CC1 + [H]	92.4
C-N	[CH2]N1CCN(C=C)CC1 + [NH2]	80.9
C-N	C=CN1CC[N]CC1 + [CH2]N	77.4

C=CN1CCN(Cc2ccccc2)CC1:

bond	radicals formed	bond dissociation enthalpy (kcal/mol)
C-H	C=CN1CCN(Cc2cc[c]cc2)CC1 + [H]	112.8
C-H	C=CN1CCN(Cc2[c]cccc2)CC1 + [H]	112.7
C-H	C=CN1CCN(Cc2c[c]ccc2)CC1 + [H]	112.5
C-H	[CH]=CN1CCN(Cc2ccccc2)CC1 + [H]	112.4
C-H	C=[C]N1CCN(Cc2ccccc2)CC1 + [H]	107.2
C-N	[CH]=C + c1ccc(CN2CC[N]CC2)cc1	97.4
C-C	[CH2]N1CCN(C=C)CC1 + [c]1ccccc1	95.9
C-H	C=CN1C[CH]N(Cc2ccccc2)CC1 + [H]	93.8
C-H	C=CN1[CH]CN(Cc2ccccc2)CC1 + [H]	92.3
C-H	C=CN1CCN([CH]c2ccccc2)CC1 + [H]	84.9
C-N	C=CN1CC[N]CC1 + [CH2]c1ccccc1	70.4

C=CN1CCN(Cl)CC1:

bond	radicals formed	bond dissociation enthalpy (kcal/mol)
C-H	[CH]=CN1CCN(Cl)CC1 + [H]	112.4
C-H	C=[C]N1CCN(Cl)CC1 + [H]	107.5
C-N	[CH]=C + ClN1CC[N]CC1	97.2
C-H	C=CN1[CH]CN(Cl)CC1 + [H]	92.1
Cl-N	C=CN1CC[N]CC1 + [Cl]	59.3

C=CN1CCN(F)CC1:

bond	radicals formed	bond dissociation enthalpy (kcal/mol)
C-H	[CH]=CN1CCN(F)CC1 + [H]	112.4
C-H	C=[C]N1CCN(F)CC1 + [H]	107.5
C-H	C=CN1C[CH]N(F)CC1 + [H]	97.3
C-N	[CH]=C + FN1CC[N]CC1	96.6
C-H	C=CN1[CH]CN(F)CC1 + [H]	92.2
F-N	C=CN1CC[N]CC1 + [F]	72.1

C=CN1CCN(NC(C)=O)CC1:

bond	radicals formed	bond dissociation enthalpy (kcal/mol)
C-H	[CH]=CN1CCN(NC(C)=O)CC1 + [H]	113.7
C-H	C=[C]N1CCN(NC(C)=O)CC1 + [H]	107.6
C-H	[CH2]C(=O)NN1CCN(C=C)CC1 + [H]	98.2
C-N	[CH]=C + CC(=O)NN1CC[N]CC1	97.6
C-H	C=CN1C[CH]N(NC(C)=O)CC1 + [H]	94.9
C-H	C=CN1[CH]CN(NC(C)=O)CC1 + [H]	93.2
C-C	C=CN1CCN(N[C]=O)CC1 + [CH3]	87.7
N-H	C=CN1CCN([N]C(C)=O)CC1 + [H]	84.9
C-N	C=CN1CCN([NH])CC1 + C[C]=O	76.4
N-N	C=CN1CC[N]CC1 + CC([NH])=O	72.5

C=CN1CCN(OC(C)=O)CC1:

bond	radicals formed	bond dissociation enthalpy (kcal/mol)
C-H	[CH]=CN1CCN(OC(C)=O)CC1 + [H]	112.5
C-H	C=[C]N1CCN(OC(C)=O)CC1 + [H]	107.4
C-H	[CH2]C(=O)ON1CCN(C=C)CC1 + [H]	99.4
C-N	[CH]=C + CC(=O)ON1CC[N]CC1	97.3
C-H	C=CN1C[CH]N(OC(C)=O)CC1 + [H]	96.7
C-H	C=CN1[CH]CN(OC(C)=O)CC1 + [H]	92.2
C-C	C=CN1CCN(O[C]=O)CC1 + [CH3]	92.0
C-O	C=CN1CCN([O])CC1 + C[C]=O	67.2
N-O	C=CN1CC[N]CC1 + CC([O])=O	55.1

C=CN1CCN(OC)CC1:

bond	radicals formed	bond dissociation enthalpy (kcal/mol)
C-H	[CH]=CN1CCN(OC)CC1 + [H]	112.4
C-H	C=[C]N1CCN(OC)CC1 + [H]	107.3
C-N	[CH]=C + CON1CC[N]CC1	96.7
C-H	[CH2]ON1CCN(C=C)CC1 + [H]	96.6
C-H	C=CN1C[CH]N(OC)CC1 + [H]	96.5
C-H	C=CN1[CH]CN(OC)CC1 + [H]	92.1
N-O	C=CN1CC[N]CC1 + C[O]	55.9
C-O	C=CN1CCN([O])CC1 + [CH3]	55.0

C=CN1CCN(c2ccccc2)CC1:

bond	radicals formed	bond dissociation enthalpy (kcal/mol)
C-H	C=CN1CCN(c2cc[c]cc2)CC1 + [H]	108.8
C-H	[CH]=CN1CCN(c2ccccc2)CC1 + [H]	107.7
C-H	C=CN1CCN(c2c[c]ccc2)CC1 + [H]	107.7
C-H	C=CN1CCN(c2[c]cccc2)CC1 + [H]	106.8
C-H	C=[C]N1CCN(c2ccccc2)CC1 + [H]	102.8
C-N	[CH]=C + c1ccc(N2CC[N]CC2)cc1	92.7
C-N	C=CN1CC[N]CC1 + [c]1ccccc1	91.4
C-H	C=CN1C[CH]N(c2ccccc2)CC1 + [H]	89.5
C-H	C=CN1[CH]CN(c2ccccc2)CC1 + [H]	88.2